Conformers of C#C[C@@H]([C@@H](NC(C)=O)O[C@@H](CCN)OC)[C@@]1(C(F)(F)F)CN1 (computed, gas phase, atoms numbered as in the SMILES, hydrogens last, ±0.1 kcal/mol)

conformer,shape,energy above the lowest (kcal/mol)
1,C2-C3-C4-N5 -61°; C3-C4-N5-C6 -139°; C4-N5-C6-C7 -179°; C3-C4-O9-C10 163°; C4-O9-C10-C11 167°,0.00
2,C2-C3-C4-N5 -60°; C3-C4-N5-C6 -141°; C4-N5-C6-C7 178°; C3-C4-O9-C10 164°; C4-O9-C10-C11 90°; hydrogen bond N22-H···O9 2.18 Å,1.21
3,C2-C3-C4-N5 -58°; C3-C4-N5-C6 -160°; C4-N5-C6-C7 -173°; C3-C4-O9-C10 133°; C4-O9-C10-C11 124°,1.52
4,C2-C3-C4-N5 73°; C3-C4-N5-C6 -116°; C4-N5-C6-C7 -169°; C3-C4-O9-C10 145°; C4-O9-C10-C11 75°; hydrogen bond N5-H···N13 2.20 Å,2.15
5,C2-C3-C4-N5 75°; C3-C4-N5-C6 -165°; C4-N5-C6-C7 -166°; C3-C4-O9-C10 110°; C4-O9-C10-C11 167°; hydrogen bond N13-H···O9 2.20 Å,3.65